# Conformers, calculated (gas phase, atoms numbered as in the SMILES, hydrogens last, ±0.004 eV)

## C=C(C)C/C(Br)=N/C

conformer: shape | ΔE (eV)
- 1: C1-C2-C4-C5 125°; C2-C4-C5-Br6 -65° | 0.000
- 2: C1-C2-C4-C5 14°; C2-C4-C5-Br6 77° | 0.042
- 3: C1-C2-C4-C5 64°; C2-C4-C5-Br6 68° | 0.065
- 4: C1-C2-C4-C5 111°; C2-C4-C5-Br6 91° | 0.072

## C=C(C)C/C(Br)=N\C

- 1: C1-C2-C4-C5 6°; C2-C4-C5-Br6 92° | 0.000
- 2: C1-C2-C4-C5 -120°; C2-C4-C5-Br6 75° | 0.003
- 3: C1-C2-C4-C5 -118°; C2-C4-C5-Br6 72° | 0.015
- 4: C1-C2-C4-C5 119°; C2-C4-C5-Br6 103° | 0.018